## Calculated electron affinities of radicals (gas phase, 298.15 K, ±0.02 eV)

| radical | anion | electron affinity (eV) |
| --- | --- | --- |
| [C]#Cc1cccc(Br)c1 | [C-]#Cc1cccc(Br)c1 | 3.441 |